Calculated heats of reaction (isolated molecules, 298.15 K, machine-learned potential, ±0.03 eV)

reaction	ΔH (eV)
C=CCOC(C=C)c1ccncc1Cl + Cl -> C=CCOC(C=C)c1ccncc1 + ClCl	1.257